# Enthalpies of homolysis (calculated, gas phase, 298.15 K, some bonds left out, from a machine-learned potential, ±0.02 eV)

## c1ccc(N2CCC(C3CC3)CC2)cc1

| bond | radicals formed | enthalpy of homolysis (eV) |
| --- | --- | --- |
| C-N | [c]1ccccc1 (phenyl radical) + C1CC(C2CC2)CC[N]1 | 4.151 |
| C-C | [CH]1CCN(c2ccccc2)CC1 + [CH]1CC1 | 4.284 |
| C-H | [c]1ccc(N2CCC(C3CC3)CC2)cc1 + [H] (hydrogen atom) | 4.917 |
| C-H | [c]1cccc(N2CCC(C3CC3)CC2)c1 + [H] (hydrogen atom) | 4.867 |
| C-H | [c]1ccccc1N1CCC(C2CC2)CC1 + [H] (hydrogen atom) | 4.826 |
| C-H | [CH]1CC(C2CC2)CCN1c1ccccc1 + [H] (hydrogen atom) | 3.981 |
| C-H | [CH]1CN(c2ccccc2)CCC1C1CC1 + [H] (hydrogen atom) | 4.369 |
| C-H | c1ccc(N2CC[C](C3CC3)CC2)cc1 + [H] (hydrogen atom) | 4.186 |
| C-H | c1ccc(N2CCC([C]3CC3)CC2)cc1 + [H] (hydrogen atom) | 4.625 |
| C-H | [CH]1CC1C1CCN(c2ccccc2)CC1 + [H] (hydrogen atom) | 4.716 |

## c1ccc(N2CCCCC2)cc1

| bond | radicals formed | enthalpy of homolysis (eV) |
| --- | --- | --- |
| C-N | [c]1ccccc1 (phenyl radical) + C1CC[N]CC1 | 4.141 |
| C-H | [c]1ccc(N2CCCCC2)cc1 + [H] (hydrogen atom) | 4.917 |
| C-H | [c]1cccc(N2CCCCC2)c1 + [H] (hydrogen atom) | 4.858 |
| C-H | [c]1ccccc1N1CCCCC1 + [H] (hydrogen atom) | 4.827 |
| C-H | [CH]1CCCCN1c1ccccc1 + [H] (hydrogen atom) | 3.982 |
| C-H | [CH]1CCCN(c2ccccc2)C1 + [H] (hydrogen atom) | 4.350 |
| C-H | [CH]1CCN(c2ccccc2)CC1 + [H] (hydrogen atom) | 4.308 |

## BrN1CCN(C2CC2)CC1

| bond | radicals formed | enthalpy of homolysis (eV) |
| --- | --- | --- |
| Br-N | [Br] (bromine atom) + C1CN(C2CC2)CC[N]1 | 2.126 |
| C-N | BrN1CC[N]CC1 + [CH]1CC1 | 4.012 |
| C-H | BrN1C[CH]N(C2CC2)CC1 + [H] (hydrogen atom) | 4.051 |
| C-H | BrN1CCN([C]2CC2)CC1 + [H] (hydrogen atom) | 4.338 |
| C-H | BrN1CCN(C2[CH]C2)CC1 + [H] (hydrogen atom) | 4.774 |

## BrN1CCNCC1

| bond | radicals formed | enthalpy of homolysis (eV) |
| --- | --- | --- |
| Br-N | [Br] (bromine atom) + C1CNCC[N]1 | 2.020 |
| C-H | BrN1C[CH]NCC1 + [H] (hydrogen atom) | 3.991 |
| N-H | BrN1CC[N]CC1 + [H] (hydrogen atom) | 4.086 |

## C#CN1CCN(C#C)CC1

| bond | radicals formed | enthalpy of homolysis (eV) |
| --- | --- | --- |
| C-N | [C]#C + C#CN1CC[N]CC1 | 4.953 |
| C-H | [C]#CN1CCN(C#C)CC1 + [H] (hydrogen atom) | 4.952 |
| C-H | C#CN1[CH]CN(C#C)CC1 + [H] (hydrogen atom) | 4.125 |

## C#CN1CCN(C#N)CC1

| bond | radicals formed | enthalpy of homolysis (eV) |
| --- | --- | --- |
| C-N | [C]#C + N#CN1CC[N]CC1 | 4.955 |
| C-N | C#CN1CC[N]CC1 + [C]#N | 4.746 |
| C-H | [C]#CN1CCN(C#N)CC1 + [H] (hydrogen atom) | 5.011 |
| C-H | C#CN1[CH]CN(C#N)CC1 + [H] (hydrogen atom) | 4.111 |
| C-H | C#CN1C[CH]N(C#N)CC1 + [H] (hydrogen atom) | 4.166 |

## C#CN1CCN(C(=O)O)CC1

| bond | radicals formed | enthalpy of homolysis (eV) |
| --- | --- | --- |
| C-N | [C]#C + O=C(O)N1CC[N]CC1 | 4.972 |
| C-N | C#CN1CC[N]CC1 + O=[C]O | 4.190 |
| C-O | C#CN1CCN([C]=O)CC1 + [OH] (hydroxyl radical) | 4.688 |
| C-H | [C]#CN1CCN(C(=O)O)CC1 + [H] (hydrogen atom) | 4.963 |
| C-H | C#CN1[CH]CN(C(=O)O)CC1 + [H] (hydrogen atom) | 4.177 |
| C-H | C#CN1C[CH]N(C(=O)O)CC1 + [H] (hydrogen atom) | 4.133 |
| O-H | C#CN1CCN(C([O])=O)CC1 + [H] (hydrogen atom) | 4.705 |